# Vibrations of COc1ccc([C@H]2NC(=O)[C@@H]2C2CCC2)cc1, C14H17NO2, calculated (gas phase, harmonic)

Harmonic vibrations (cm^-1): 27, 36, 46, 71, 91, 106, 145, 164, 177, 202, 242, 266, 322, 359, 375, 399, 425, 444, 480, 522, 566, 585, 606, 643, 727, 736, 746, 781, 794, 822, 826, 848, 856, 897, 920, 940, 945, 958, 979, 985, 999, 1021, 1032, 1066, 1083, 1120, 1129, 1157, 1177, 1183, 1192, 1197, 1211, 1214, 1243, 1251, 1257, 1264, 1271, 1280, 1287, 1294, 1321, 1338, 1346, 1378, 1386, 1401, 1459, 1480, 1484, 1491, 1507, 1518, 1519, 1556, 1631, 1666, 1840, 3022, 3041, 3046, 3055, 3067, 3071, 3079, 3090, 3112, 3124, 3138, 3160, 3170, 3178, 3206, 3220, 3611
Zero-point energy: 751.9 kJ/mol
Entropy at 298.15 K (vibrations below 60 cm^-1 counted as 60): 528.8 J/(mol K)
Rotational constants (GHz): 1.189, 0.203, 0.188